**Weakest bonds, calculated (isolated molecules, 298.15 K, machine-learned potential, ±0.02 eV)**

molecule: weakest bond, bond dissociation enthalpy (eV)
O=[N+]([O-])NCCCO: N-N, 2.201